Bond lengths and angles of COC(=O)COc1ccc(C)c(O)c1O, computed (gas phase, atoms numbered as in the SMILES, hydrogens last):

bond: length (Å)
- C1-O2: 1.437
- O2-C3: 1.329
- C3=O4: 1.207
- C3-C5: 1.515
- C5-O6: 1.401
- O6-C7: 1.385
- C7:C8: 1.389
- C8:C9: 1.389
- C9:C10: 1.394
- C10-C11: 1.499
- C10:C12: 1.391
- C12-O13: 1.360
- C12:C14: 1.396
- C14-O15: 1.359
- C14:C7: 1.390

angle: value (degrees)
- C1-O2-C3: 114.9
- O2-C3-O4: 124.0
- O2-C3-C5: 110.8
- O4-C3-C5: 125.2
- C3-C5-O6: 111.5
- C5-O6-C7: 115.2
- O6-C7-C8: 121.3
- O6-C7-C14: 118.4
- C8-C7-C14: 120.3
- C7-C8-C9: 119.5
- C8-C9-C10: 121.5
- C9-C10-C11: 122.5
- C9-C10-C12: 117.9
- C11-C10-C12: 119.5